Torsional profiles of CC(=O)[C@@H]1CCN=N1 (calculated, gas phase, the rest relaxed at each angle, atoms numbered as in the SMILES, hydrogens last, ±0.4 kJ/mol):

C1-C2-C4-C5 angle (degrees): torsional energy (kJ/mol)
- 0: 22.5
- 15: 18.6
- 30: 14.9
- 45: 11.7
- 60: 9.5
- 75: 6.8
- 90: 8.7
- 105: 9.0
- 120: 7.8
- 135: 5.4
- 150: 2.7
- 165: 1.0
- 180: 0.0
- 195: 0.8
- 210: 3.6
- 225: 6.7
- 240: 8.8
- 255: 10.0
- 270: 11.5
- 285: 15.2
- 300: 19.4
- 315: 23.1
- 330: 25.8
- 345: 25.4